Conformers of CC(C)[C@@H](C=O)/C=C\c1ccc([N+](=O)[O-])cc1, calculated (gas phase, atoms numbered as in the SMILES, hydrogens last, ±0.4 kJ/mol):

conformer  shape                                                                                           ΔE (kJ/mol)
1          C1-C2-C4-C5 58°; C2-C4-C5-O6 -130°; C2-C4-C7-C8 136°; C7-C8-C9-C10 39°; C11-C12-N13-O14 -1°     0.0
2          C1-C2-C4-C5 168°; C2-C4-C5-O6 125°; C2-C4-C7-C8 104°; C7-C8-C9-C10 53°; C11-C12-N13-O14 0°      6.6
3          C1-C2-C4-C5 -174°; C2-C4-C5-O6 21°; C2-C4-C7-C8 133°; C7-C8-C9-C10 132°; C11-C12-N13-O14 -179°  6.8
4          C1-C2-C4-C5 -73°; C2-C4-C5-O6 -2°; C2-C4-C7-C8 129°; C7-C8-C9-C10 131°; C11-C12-N13-O14 180°    9.0